Electron affinities of radicals (computed, isolated molecules, 298.15 K, ±0.5 kcal/mol):

radical,anion,electron affinity (kcal/mol)
CCCN(C=O)CC[NH],CCCN(C=O)CC[NH-],28.0
C=CCC[C](C)C(N)=O,C=CCC[C-](C)C(N)=O,32.1
N#C[C]1CCOCO1,N#C[C-]1CCOCO1,32.6
CCc1cscc1[S],CCc1cscc1[S-],53.2
[CH2]S(=O)(=O)C1=NOCC1,[CH2-]S(=O)(=O)C1=NOCC1,61.5
C=CCCC(C)C([NH])=O,C=CCCC(C)C([NH-])=O,68.7